Electron affinities of radicals (computed, isolated molecules, 298.15 K, from a machine-learned potential, ±2 kJ/mol)

radical: anion; electron affinity (kJ/mol)
- [CH2]C(=O)NC(F)CCO: [CH2-]C(=O)NC(F)CCO; 218
- CC(=O)[N]C(F)CCO: CC(=O)[N-]C(F)CCO; 350
- [CH2]C(=O)NC(F)Cc1ccc(Cl)cc1: [CH2-]C(=O)NC(F)Cc1ccc(Cl)cc1; 197
- CC(=O)[N]C(F)Cc1ccc(Cl)cc1: CC(=O)[N-]C(F)Cc1ccc(Cl)cc1; 325
- [CH2]C(=O)NCC(C)F: [CH2-]C(=O)NCC(C)F; 161
- CC(=O)[N]CC(C)F: CC(=O)[N-]CC(C)F; 280
- CC(C)(C)CC(F)c1ccc([NH])cc1: CC(C)(C)CC(F)c1ccc([NH-])cc1; 185
- CC(C)C(F)CC[NH]: CC(C)C(F)CC[NH-]; 94